# Conformers, calculated (isolated molecules, atoms numbered as in the SMILES, hydrogens last, ±0.1 kcal/mol)

## NC(=O)n1ccc2c(CN[C@H]3CCOC3)cccc21

| conformer | shape | relative energy (kcal/mol) |
| --- | --- | --- |
| 1 | H20-N1-C2-O3 150°; N1-C2-N4-C5 -11°; C7-C8-C9-N10 -55°; C8-C9-N10-C11 -71°; C9-N10-C11-C12 84° | 0.00 |
| 2 | H20-N1-C2-O3 150°; N1-C2-N4-C5 -11°; C7-C8-C9-N10 -55°; C8-C9-N10-C11 -64°; C9-N10-C11-C12 -178° | 0.12 |
| 3 | H20-N1-C2-O3 11°; N1-C2-N4-C5 162°; C7-C8-C9-N10 -69°; C8-C9-N10-C11 -59°; C9-N10-C11-C12 177° | 0.26 |
| 4 | H20-N1-C2-O3 152°; N1-C2-N4-C5 162°; C7-C8-C9-N10 -68°; C8-C9-N10-C11 -56°; C9-N10-C11-C12 179° | 0.27 |
| 5 | H20-N1-C2-O3 150°; N1-C2-N4-C5 -12°; C7-C8-C9-N10 70°; C8-C9-N10-C11 60°; C9-N10-C11-C12 70° | 0.36 |

## O=C(Nc1nn[nH]n1)c1cnsc1

| conformer | shape | relative energy (kcal/mol) |
| --- | --- | --- |
| 1 | O1-C2-N3-C4 -1°; C2-N3-C4-N5 -179°; O1-C2-C9-C10 180° | 0.00 |
| 2 | O1-C2-N3-C4 -153°; C2-N3-C4-N5 -171°; O1-C2-C9-C10 -144° | 1.29 |
| 3 | O1-C2-N3-C4 -153°; C2-N3-C4-N5 21°; O1-C2-C9-C10 -148° | 1.72 |
| 4 | O1-C2-N3-C4 0°; C2-N3-C4-N5 0°; O1-C2-C9-C10 -180° | 2.05 |
| 5 | O1-C2-N3-C4 0°; C2-N3-C4-N5 0°; O1-C2-C9-C10 0° | 2.47 |